Calculated vibrations (gas phase, harmonic):

N#C[C@H]1C[C@](C(=O)Oc2ccccc2)(C(F)F)CN1, C13H12F2N2O2

Vibrational wavenumbers, cm⁻¹: 26, 35, 53, 62, 94, 97, 104, 146, 169, 201, 221, 258, 281, 320, 329, 381, 412, 418, 446, 486, 513, 523, 575, 590, 620, 674, 701, 746, 750, 759, 766, 805, 830, 846, 848, 868, 924, 942, 954, 988, 991, 1006, 1019, 1044, 1047, 1064, 1087, 1100, 1112, 1134, 1156, 1174, 1188, 1195, 1215, 1236, 1273, 1284, 1310, 1326, 1345, 1354, 1372, 1378, 1394, 1424, 1484, 1492, 1493, 1504, 1529, 1642, 1649, 1797, 2296, 3065, 3091, 3109, 3135, 3140, 3163, 3188, 3197, 3205, 3213, 3230, 3523
Zero-point energy: 6.455 eV
Entropy at 298.15 K (vibrations below 60 cm^-1 counted as 60): 546.6 J/(mol K)
Rotational constants (GHz): 0.661, 0.265, 0.206

N#C[C@H]1C[C@]([C@H](F)[C@@H](N)O)([N+](=O)[O-])NC[C@H]1F, C8H12F2N4O3

Vibrational wavenumbers, cm⁻¹: 50, 57, 76, 85, 100, 119, 143, 182, 190, 202, 235, 270, 280, 306, 334, 338, 373, 390, 396, 407, 421, 505, 514, 556, 595, 624, 656, 697, 714, 748, 787, 842, 851, 868, 911, 913, 928, 993, 1003, 1032, 1061, 1082, 1102, 1140, 1151, 1170, 1188, 1227, 1250, 1287, 1297, 1315, 1321, 1338, 1360, 1369, 1379, 1390, 1395, 1418, 1427, 1430, 1460, 1484, 1510, 1531, 1610, 1646, 2301, 3017, 3023, 3049, 3093, 3096, 3101, 3116, 3153, 3510, 3568, 3612, 3797
Zero-point energy: 6.104 eV
Entropy at 298.15 K (vibrations below 60 cm^-1 counted as 60): 533.8 J/(mol K)
Rotational constants (GHz): 0.642, 0.372, 0.323

N#C[C@H]1C[C@]([C@@H](F)[C@H](N)O)([N+](=O)[O-])NC[C@@H]1F, C8H12F2N4O3

Vibrational wavenumbers, cm⁻¹: 40, 59, 69, 80, 92, 113, 138, 178, 200, 222, 245, 268, 284, 299, 324, 338, 362, 384, 394, 407, 437, 492, 515, 529, 539, 581, 607, 648, 718, 777, 789, 838, 844, 859, 882, 940, 979, 1029, 1042, 1050, 1081, 1086, 1107, 1142, 1156, 1177, 1185, 1200, 1233, 1260, 1288, 1304, 1330, 1333, 1346, 1370, 1377, 1384, 1400, 1422, 1427, 1440, 1452, 1495, 1525, 1534, 1612, 1664, 2298, 2998, 3067, 3085, 3085, 3103, 3122, 3124, 3162, 3514, 3536, 3606, 3807
Zero-point energy: 6.102 eV
Entropy at 298.15 K (vibrations below 60 cm^-1 counted as 60): 537.5 J/(mol K)
Rotational constants (GHz): 0.665, 0.343, 0.304

N#C[C@H]1C[C@H]([C@@H](O)B(O)O)[C@@H](NO)c2ncsc21, C9H12BN3O4S

Vibrational wavenumbers, cm⁻¹: 33, 49, 60, 79, 98, 107, 117, 158, 180, 204, 211, 260, 278, 284, 320, 358, 371, 390, 406, 437, 462, 492, 508, 532, 543, 578, 612, 624, 635, 688, 691, 729, 770, 789, 814, 819, 838, 878, 911, 917, 969, 995, 1015, 1024, 1066, 1080, 1089, 1110, 1138, 1175, 1186, 1205, 1231, 1250, 1274, 1290, 1305, 1330, 1336, 1344, 1359, 1372, 1386, 1400, 1401, 1454, 1456, 1464, 1490, 1506, 1592, 2290, 2983, 3010, 3038, 3051, 3061, 3106, 3233, 3472, 3772, 3796, 3827, 3857
Zero-point energy: 6.201 eV
Entropy at 298.15 K (vibrations below 60 cm^-1 counted as 60): 552.1 J/(mol K)
Rotational constants (GHz): 0.579, 0.290, 0.214

N#C[C@H]1C[C@H]([C@H](O/C=N\O)[C@@](N)(O)CCc2cocc2Cl)S1, C13H16ClN3O4S

Vibrational wavenumbers, cm⁻¹: 11, 23, 25, 41, 48, 61, 65, 81, 104, 111, 140, 158, 185, 206, 230, 252, 257, 267, 293, 302, 313, 321, 370, 375, 395, 405, 424, 470, 483, 504, 520, 560, 566, 581, 593, 608, 641, 651, 674, 688, 765, 775, 791, 809, 830, 833, 848, 866, 883, 907, 931, 937, 978, 1010, 1013, 1029, 1062, 1067, 1073, 1096, 1108, 1123, 1156, 1158, 1178, 1189, 1201, 1216, 1246, 1249, 1258, 1289, 1291, 1323, 1329, 1336, 1345, 1366, 1380, 1387, 1399, 1404, 1407, 1417, 1489, 1489, 1496, 1564, 1639, 1654, 1732, 2281, 3042, 3047, 3051, 3070, 3089, 3105, 3120, 3126, 3146, 3220, 3271, 3295, 3505, 3604, 3806, 3848
Zero-point energy: 7.932 eV
Entropy at 298.15 K (vibrations below 60 cm^-1 counted as 60): 656.2 J/(mol K)
Rotational constants (GHz): 0.326, 0.195, 0.161

N#C[C@H]1C[C@H]([C@@H](O/C=N/O)[C@@](N)(O)CCc2cocc2Cl)S1, C13H16ClN3O4S

Vibrational wavenumbers, cm⁻¹: 14, 24, 32, 39, 53, 66, 77, 101, 118, 137, 148, 168, 187, 202, 218, 222, 232, 252, 268, 286, 295, 306, 340, 364, 379, 399, 405, 423, 474, 481, 498, 508, 537, 549, 577, 607, 649, 662, 690, 710, 728, 756, 769, 798, 816, 869, 874, 885, 898, 941, 958, 976, 993, 1006, 1024, 1048, 1058, 1066, 1073, 1096, 1100, 1120, 1137, 1178, 1189, 1199, 1215, 1240, 1248, 1253, 1279, 1300, 1303, 1308, 1314, 1332, 1345, 1360, 1376, 1392, 1401, 1412, 1422, 1442, 1485, 1485, 1506, 1567, 1643, 1660, 1699, 2286, 3045, 3049, 3055, 3090, 3091, 3109, 3110, 3126, 3156, 3184, 3280, 3297, 3495, 3590, 3801, 3856
Zero-point energy: 7.926 eV
Entropy at 298.15 K (vibrations below 60 cm^-1 counted as 60): 659.7 J/(mol K)
Rotational constants (GHz): 0.372, 0.117, 0.102